Computed conformers (gas phase, atoms numbered as in the SMILES, hydrogens last, ±0.4 kJ/mol)

**CS[C@H]1CC[C@H]2SCOC[C@]2(C)[C@@H]1Cl**

conformer: shape, relative energy (kJ/mol)
1: C1-S2-C3-C4 82°; S2 on C3 axial; S7 on C6 equatorial; C10 on C11 equatorial; C12 on C11 axial; Cl14 on C13 axial; C5 on C6 equatorial; C12 on C11 axial; C13 on C11 equatorial, 0.0
2: C1-S2-C3-C4 162°; S2 on C3 axial; S7 on C6 equatorial; C10 on C11 equatorial; C12 on C11 axial; Cl14 on C13 axial; C5 on C6 equatorial; C12 on C11 axial; C13 on C11 equatorial, 3.5
3: C1-S2-C3-C4 -54°, 24.6
4: C1-S2-C3-C4 79°, 24.6

**C=C[C@H]1C(=O)OC[C@H]1[SiH3]**

1: C1-C2-C3-C4 -3°, 0.0
2: C1-C2-C3-C4 -8°, 4.4
3: C1-C2-C3-C4 -104°, 8.8

**CP(C)[C@H](O)/C=C/C(=O)S**

1: C1-P2-C4-O5 -178°; P2-C4-O5-H18 46°; P2-C4-C6-C7 111°; C6-C7-C8-O9 1°; C7-C8-S10-H21 180°, 0.0
2: C1-P2-C4-O5 50°; P2-C4-O5-H18 176°; P2-C4-C6-C7 111°; C6-C7-C8-O9 -2°; C7-C8-S10-H21 -180°, 0.2
3: C1-P2-C4-O5 -177°; P2-C4-O5-H18 46°; P2-C4-C6-C7 112°; C6-C7-C8-O9 -174°; C7-C8-S10-H21 -178°, 2.6
4: C1-P2-C4-O5 -177°; P2-C4-O5-H18 46°; P2-C4-C6-C7 112°; C6-C7-C8-O9 3°; C7-C8-S10-H21 1°, 4.9
5: C1-P2-C4-O5 68°; P2-C4-O5-H18 173°; P2-C4-C6-C7 104°; C6-C7-C8-O9 1°; C7-C8-S10-H21 -179°, 5.7

**C=C[C@H](OC/C=C/CO)C1CCC1**

1: C1-C2-C3-O4 -122°; C2-C3-O4-C5 73°; C3-O4-C5-C6 -178°; O4-C5-C6-C7 0°; C6-C7-C8-O9 -120°, 0.0
2: C1-C2-C3-O4 -121°; C2-C3-O4-C5 74°; C3-O4-C5-C6 -175°; O4-C5-C6-C7 -122°; C6-C7-C8-O9 119°, 1.6
3: C1-C2-C3-O4 8°; C2-C3-O4-C5 85°; C3-O4-C5-C6 76°; O4-C5-C6-C7 -123°; C6-C7-C8-O9 -6°, 2.7
4: C1-C2-C3-O4 9°; C2-C3-O4-C5 104°; C3-O4-C5-C6 -68°; O4-C5-C6-C7 113°; C6-C7-C8-O9 109°, 3.4
5: C1-C2-C3-O4 -123°; C2-C3-O4-C5 70°; C3-O4-C5-C6 174°; O4-C5-C6-C7 123°; C6-C7-C8-O9 -5°, 3.4

**C=C[C@H](OC/C=C/C#N)c1ccc(C)cc1**

1: C1-C2-C3-O4 -2°; C2-C3-O4-C5 170°; C3-O4-C5-C6 174°; O4-C5-C6-C7 -3°; C2-C3-C10-C11 71°, 0.0
2: C1-C2-C3-O4 -122°; C2-C3-O4-C5 164°; C3-O4-C5-C6 -85°; O4-C5-C6-C7 -5°; C2-C3-C10-C11 -95°, 2.2
3: C1-C2-C3-O4 -122°; C2-C3-O4-C5 68°; C3-O4-C5-C6 178°; O4-C5-C6-C7 -1°; C2-C3-C10-C11 -87°, 2.3
4: C1-C2-C3-O4 -123°; C2-C3-O4-C5 66°; C3-O4-C5-C6 175°; O4-C5-C6-C7 -1°; C2-C3-C10-C11 -96°, 2.5
5: C1-C2-C3-O4 -119°; C2-C3-O4-C5 78°; C3-O4-C5-C6 83°; O4-C5-C6-C7 6°; C2-C3-C10-C11 97°, 2.6